Computed geometry and vibrations of C=CC/C=C\C(=O)CC(C)=O, C9H12O2 (isolated molecules, Å, at the energy minimum)

23
C=CC/C=C\C(=O)CC(C)=O
C -3.4334 2.2944 -0.4458
C -2.2053 1.7851 -0.3705
C -1.3053 1.9304 0.8249
C -1.0748 0.5936 1.4669
C -0.0784 -0.2668 1.2092
C 1.0013 -0.0278 0.2309
O 0.9287 0.7785 -0.6773
C 2.2312 -0.9132 0.3831
C 1.9118 -2.2663 -0.2392
C 2.1192 -2.3718 -1.7238
O 1.4831 -3.1750 0.4348
H -3.8557 2.8657 0.3708
H -4.0436 2.1599 -1.3268
H -1.7957 1.2162 -1.1962
H -0.3570 2.3596 0.5065
H -1.7735 2.5984 1.5482
H -1.8088 0.2925 2.2059
H -0.0208 -1.1984 1.7579
H 3.0547 -0.4316 -0.1388
H 2.4631 -1.0680 1.4343
H 1.6863 -3.2934 -2.0989
H 3.1897 -2.3557 -1.9336
H 1.6830 -1.5062 -2.2228

Harmonic vibrations (cm^-1): 26, 40, 48, 62, 94, 134, 154, 201, 213, 316, 368, 392, 440, 456, 519, 548, 623, 665, 740, 772, 840, 862, 909, 924, 935, 961, 1002, 1016, 1021, 1036, 1052, 1118, 1144, 1192, 1239, 1260, 1279, 1282, 1311, 1321, 1399, 1446, 1455, 1469, 1479, 1482, 1484, 1665, 1690, 1731, 1776, 3042, 3055, 3079, 3113, 3113, 3143, 3152, 3154, 3167, 3171, 3181, 3236
Zero-point energy: 118.9 kcal/mol
Entropy at 298.15 K (vibrations below 60 cm^-1 counted as 60): 468.1 J/(mol K)
Rotational constants (GHz): 2.329, 0.491, 0.472